## Geometry (computed, isolated molecules, Å, at the energy minimum)

### Cn1nnc(NS(=O)(=O)[C@@H]2CS[C@H]3OCN[C@H]3C2)n1, C8H14N6O3S2

33
Cn1nnc(NS(=O)(=O)[C@@H]2CS[C@H]3OCN[C@H]3C2)n1
S 1.3053 1.4253 1.4074
N -1.2804 -0.1831 2.2287
H 0.3979 -0.3770 0.3032
H 1.3035 1.9998 -1.3987
C 1.5874 -0.4916 -2.9435
H -0.3631 1.6509 -0.9591
H -1.9370 -2.4060 3.7664
C -2.7295 -1.7931 3.3473
C -1.1364 1.1200 2.4228
H 3.1849 0.4775 -0.6360
C 0.4200 0.3856 -2.4809
H -0.5693 -1.1595 -1.6369
N -0.6855 -0.5707 -2.4552
H 0.2205 1.0850 -3.2981
N -1.9601 1.6171 3.3612
N -2.6571 0.5868 3.7891
S 2.2596 -1.5369 -1.5983
C -0.4276 -1.3765 -3.6244
H -3.5532 -1.7074 4.0462
H -0.3153 2.9000 1.8972
H 2.8429 -0.7834 0.5537
C 2.4550 -0.2716 -0.3245
H -3.0673 -2.2149 2.4064
H -0.9133 -0.9482 -4.5002
O 1.0010 -1.3487 -3.8865
C 0.5938 1.1929 -1.2073
O 1.7690 0.6055 2.4764
N -2.2305 -0.4560 3.1161
H 2.3970 0.0600 -3.4186
C 1.1114 0.3819 -0.0261
H -0.7491 -2.4044 -3.4784
N -0.2582 1.9107 1.6995
O 1.9836 2.6300 1.0511

Rotational constants (GHz): 0.515, 0.203, 0.172

### Cn1nnc(NS(=O)(=O)c2ccsn2)c1/C=N/O, C7H8N6O3S2

26
Cn1nnc(NS(=O)(=O)c2ccsn2)c1/C=N/O
H 1.2900 0.2104 4.6530
C 2.3479 -0.0831 1.5253
C 1.5298 -0.5298 2.5870
O -2.1794 -2.5768 -2.7899
N 1.7195 0.3912 -1.0584
S 2.8892 1.4592 3.2810
N -2.2082 -1.3837 -2.0717
H 0.8578 -1.3692 2.5291
N 3.1204 0.9616 1.7422
C -3.1490 1.0345 -0.6561
N -1.7022 1.1058 -0.6216
N -1.1146 2.1587 -0.0384
C -0.7787 0.2463 -1.1173
H 2.3905 1.1415 -1.1765
S 2.3448 -0.7943 -0.0930
H -0.1498 -1.5501 -2.1632
H -3.4876 0.1344 -0.1523
C 1.7438 0.2718 3.6779
C -1.0158 -0.9837 -1.8383
O 1.3870 -1.8494 -0.0591
H -3.1101 -2.7878 -2.8927
H -3.5099 1.9215 -0.1469
H -3.4943 1.0131 -1.6851
O 3.6798 -0.9882 -0.5316
C 0.4191 0.8458 -0.7804
N 0.1797 2.0002 -0.1231

Rotational constants (GHz): 0.594, 0.244, 0.203

### Cn1nnc(NS(=O)(=O)c2ccsn2)c1/C=N\O, C7H8N6O3S2

26
Cn1nnc(NS(=O)(=O)c2ccsn2)c1/C=N\O
N 0.0003 -0.5837 1.6397
O -2.1444 -2.4124 -1.9426
N 0.7766 0.3615 2.0978
H -4.1881 -1.6878 -0.2942
S -3.3509 1.6499 0.6257
H -0.7281 -2.5379 0.1482
N 3.3841 0.0925 -1.4422
N -0.3327 -1.7915 -0.4099
H 2.0876 2.4707 2.0692
C -2.5417 -0.2442 -0.6076
N -2.1791 0.9857 -0.3029
O -0.7174 -0.4252 -2.4372
S -1.4242 -1.2569 -1.5280
C 1.3998 -0.0158 -0.0018
C 2.5430 1.8044 1.3449
C 2.1161 0.1035 -1.2706
C -4.3653 0.2889 0.6269
N 1.6143 0.7155 1.1192
H 4.9885 -0.1090 -0.5348
H 2.7116 2.3239 0.4066
O 4.0775 -0.0497 -0.2379
H 3.4866 1.4200 1.7175
C -3.7803 -0.7088 -0.1067
H 1.5321 0.1619 -2.1777
H -5.3130 0.2750 1.1390
C 0.3471 -0.8306 0.3592

Rotational constants (GHz): 0.614, 0.266, 0.214